Calculated heats of reaction (gas phase, 298.15 K, machine-learned potential, ±0.6 kcal/mol)

| reaction | type | reaction enthalpy (kcal/mol) |
| --- | --- | --- |
| CC(F)(F)F + CN=CCC(=O)OC -> COC(=O)CC=NCC(F)(F)F + methane, C | reverse of the exchange of groups with methane | -0.4 |
| COC(=O)CC=NC(Cl)C(F)(F)F + hydrogen chloride, Cl -> COC(=O)CC=NCC(F)(F)F + chlorine, ClCl | reverse of the chlorination of a saturated carbon | 25.0 |
| COC(=O)C(Cl)C=NCC(F)(F)F + hydrogen chloride, Cl -> COC(=O)CC=NCC(F)(F)F + chlorine, ClCl | reverse of the chlorination of a saturated carbon | 23.3 |
| COC(=O)CCNCC(F)(F)F -> COC(=O)CC=NCC(F)(F)F + hydrogen, [H][H] | reverse of the hydrogenation of the C=N bond | 23.3 |
| CC(C)C1CCCCC1O + hydrogen chloride, Cl -> CC(C)C1CCCCC1Cl + water, O | reverse of the exchange of chlorine for hydroxyl | -6.2 |
| CC(C)C1C=CCCC1 + hydrogen chloride, Cl -> CC(C)C1CCCCC1Cl | reverse of the loss of hydrogen chloride | -16.3 |
| CC(C)C1CCCC(Cl)C1Cl + hydrogen chloride, Cl -> CC(C)C1CCCCC1Cl + chlorine, ClCl | reverse of the chlorination of a saturated carbon | 30.9 |
| ethane, CC + CCC1CCCCC1Cl -> CC(C)C1CCCCC1Cl + methane, C | reverse of the exchange of groups with methane | -3.1 |
| CN(C)c1nc(Cl)c(Cl)o1 + hydrogen chloride, Cl -> CN(C)c1nc(Cl)co1 + chlorine, ClCl | reverse of the chlorination of the aromatic ring | 24.9 |
| CN(CCl)c1nc(Cl)co1 + hydrogen chloride, Cl -> CN(C)c1nc(Cl)co1 + chlorine, ClCl | reverse of the chlorination of a saturated carbon | 31.2 |
| CN(C)c1nc(Cl)c([N+](=O)[O-])o1 + water, O -> CN(C)c1nc(Cl)co1 + nitric acid, O[N+](=O)[O-] | reverse of the nitration of the aromatic ring with nitric acid | 23.8 |
| CCS(C)=O + methyl acetate, COC(C)=O -> CC(=O)OCCS(C)=O + methane, C | reverse of the exchange of groups with methane | -4.4 |
| CC(=O)OCC(Cl)S(C)=O + hydrogen chloride, Cl -> CC(=O)OCCS(C)=O + chlorine, ClCl | reverse of the chlorination of a saturated carbon | 26.6 |
| acetic acid, CC(=O)O + CS(=O)CCO -> CC(=O)OCCS(C)=O + water, O | reverse of the hydrolysis of the C(=O)-O bond | -1.6 |
| CC(=O)OC(Cl)CS(C)=O + hydrogen chloride, Cl -> CC(=O)OCCS(C)=O + chlorine, ClCl | reverse of the chlorination of a saturated carbon | 29.0 |